## Calculated bond lengths and angles (gas phase, atoms numbered as in the SMILES, hydrogens last)

### NN[C@H]1CCC[C@@H]1O[C@@H]1CCc2nc[nH]c2O1

bond: length (Å)
N1-N2: 1.429
N2-C3: 1.454
C3-C4: 1.529
C4-C5: 1.527
C5-C6: 1.529
C6-C7: 1.533
C7-O8: 1.432
O8-C9: 1.386
C9-C10: 1.521
C10-C11: 1.535
C11-C12: 1.487
C12:N13: 1.383
N13:C14: 1.309
C14:N15: 1.373
N15:C16: 1.367
C16-O17: 1.353
C7-C3: 1.539
O17-C9: 1.444
C16:C12: 1.358

angle: value (degrees)
N1-N2-C3: 113.4
N2-C3-C4: 112.2
N2-C3-C7: 111.6
C4-C3-C7: 105.7
C3-C4-C5: 103.4
C4-C5-C6: 102.2
C5-C6-C7: 104.3
C6-C7-O8: 111.9
C6-C7-C3: 105.9
O8-C7-C3: 107.3
C7-O8-C9: 114.7
O8-C9-C10: 107.5
O8-C9-O17: 110.6
C10-C9-O17: 111.6

### C=C[C@H](O/C=C/c1ccc(C#N)cc1)B(O)O

bond: length (Å)
C1=C2: 1.331
C2-C3: 1.498
C3-O4: 1.433
O4-C5: 1.349
C5=C6: 1.342
C6-C7: 1.464
C7:C8: 1.400
C8:C9: 1.386
C9:C10: 1.395
C10-C11: 1.433
C11#N12: 1.159
C10:C13: 1.398
C13:C14: 1.384
C3-B15: 1.596
B15-O16: 1.357
B15-O17: 1.356
C14:C7: 1.402

angle: value (degrees)
C1-C2-C3: 125.4
C2-C3-O4: 108.5
C2-C3-B15: 108.5
O4-C3-B15: 111.2
C3-O4-C5: 116.5
O4-C5-C6: 127.6
C5-C6-C7: 123.8
C6-C7-C8: 118.6
C6-C7-C14: 123.4
C8-C7-C14: 118.1
C7-C8-C9: 121.4
C8-C9-C10: 119.7
C9-C10-C11: 120.2
C9-C10-C13: 119.7

### CC(=O)N[C@H]1CCC[C@H]1/N=N/[C@@H]1CC[C@](F)(C#N)C1

bond: length (Å)
C1-C2: 1.508
C2=O3: 1.221
C2-N4: 1.360
N4-C5: 1.453
C5-C6: 1.528
C6-C7: 1.537
C7-C8: 1.548
C8-C9: 1.535
C9-N10: 1.459
N10=N11: 1.240
N11-C12: 1.475
C12-C13: 1.534
C13-C14: 1.529
C14-C15: 1.535
C15-F16: 1.392
C15-C17: 1.472
C17#N18: 1.156
C15-C19: 1.539
C9-C5: 1.532
C19-C12: 1.526

angle: value (degrees)
C1-C2-O3: 122.3
C1-C2-N4: 116.0
O3-C2-N4: 121.7
C2-N4-C5: 119.9
N4-C5-C6: 111.7
N4-C5-C9: 111.0
C6-C5-C9: 101.2
C5-C6-C7: 104.0
C6-C7-C8: 105.5
C7-C8-C9: 105.3
C8-C9-N10: 111.5
C8-C9-C5: 104.3
N10-C9-C5: 112.1
C9-N10-N11: 113.4

### C=C[C@H](O/C=C\c1ccc(OC)cc1)OC(C)=O

bond: length (Å)
C1=C2: 1.329
C2-C3: 1.488
C3-O4: 1.398
O4-C5: 1.371
C5=C6: 1.337
C6-C7: 1.461
C7:C8: 1.397
C8:C9: 1.393
C9:C10: 1.391
C10-O11: 1.360
O11-C12: 1.413
C10:C13: 1.395
C13:C14: 1.381
C3-O15: 1.434
O15-C16: 1.356
C16-C17: 1.497
C16=O18: 1.203
C14:C7: 1.404

angle: value (degrees)
C1-C2-C3: 122.2
C2-C3-O4: 108.1
C2-C3-O15: 107.6
O4-C3-O15: 108.8
C3-O4-C5: 115.0
O4-C5-C6: 123.0
C5-C6-C7: 129.9
C6-C7-C8: 124.5
C6-C7-C14: 118.1
C8-C7-C14: 117.5
C7-C8-C9: 121.4
C8-C9-C10: 120.0
C9-C10-O11: 124.6
C9-C10-C13: 119.5

### C=CC(=O)CCC(=O)NC(C)=O

bond: length (Å)
C1=C2: 1.335
C2-C3: 1.479
C3=O4: 1.219
C3-C5: 1.515
C5-C6: 1.528
C6-C7: 1.516
C7=O8: 1.213
C7-N9: 1.379
N9-C10: 1.400
C10-C11: 1.498
C10=O12: 1.210

angle: value (degrees)
C1-C2-C3: 124.3
C2-C3-O4: 119.4
C2-C3-C5: 119.1
O4-C3-C5: 121.5
C3-C5-C6: 113.5
C5-C6-C7: 112.3
C6-C7-O8: 121.5
C6-C7-N9: 114.2
O8-C7-N9: 124.3
C7-N9-C10: 129.2
N9-C10-C11: 118.6
N9-C10-O12: 118.1
C11-C10-O12: 123.3